Relaxed molecules, computed positions (bohr). Atoms in the order of the SMILES, hydrogens last

atom x y z
C1 -4.050 1.600 1.452
C2 -2.953 -0.556 -0.097
C3 -0.175 -1.092 0.537
C4 0.768 -3.435 -0.858
C5 -0.237 -5.883 0.175
O6 -1.469 -6.077 2.085
C7 1.457 1.123 -0.037
C8 2.894 2.689 1.396
C9 3.991 4.500 -0.296
C10 3.133 3.894 -2.626
O11 1.586 1.840 -2.516
H12 -3.004 3.346 1.144
H13 -3.971 1.164 3.464
H14 -6.018 1.938 0.956
H15 -4.037 -2.277 0.236
H16 -3.085 -0.121 -2.110
H17 -0.022 -1.445 2.565
H18 0.301 -3.340 -2.870
H19 2.832 -3.575 -0.777
H20 0.266 -7.582 -0.928
H21 3.130 2.571 3.411
H22 5.236 6.038 0.164
H23 3.427 4.684 -4.472

Bonds of each atom but hydrogen, with their lengths:
C1: C2 2.872, H12 2.059, H13 2.060, H14 2.057
C2: C1 2.872, C3 2.899, H15 2.061, H16 2.064
C3: C2 2.899, C4 2.885, C7 2.811, H17 2.064
C4: C3 2.885, C5 2.841, H18 2.068, H19 2.070
C5: C4 2.841, O6 2.281, H20 2.087
O6: C5 2.281
C7: C3 2.811, C8 2.563, O11 2.584
C8: C7 2.563, C9 2.710, H21 2.032
C9: C8 2.710, C10 2.556, H22 2.032
C10: C9 2.556, O11 2.574, H23 2.029
O11: C7 2.584, C10 2.574

Double bond: C5=O6
Aromatic bonds: C7:C8, C7:O11, C8:C9, C9:C10, C10:O11

SMILES: CC[C@@H](CC=O)c1ccco1

atom x y z
O1 6.712 -1.570 -0.515
C2 4.591 -0.821 -0.770
N3 3.357 0.379 -2.704
C4 1.030 0.881 -1.290
C5 -1.382 -0.022 -2.468
C6 -1.417 -2.079 -4.113
C7 -3.680 -2.964 -5.107
C8 -5.899 -1.765 -4.422
F9 -8.092 -2.610 -5.380
C10 -5.938 0.280 -2.798
C11 -3.655 1.147 -1.829
C12 2.174 -0.772 0.884
C13 2.374 0.360 3.416
C14 1.781 -0.470 5.767
C15 2.451 1.522 7.472
C16 3.394 3.406 6.020
O17 3.365 2.738 3.537
H18 4.070 1.238 -4.245
H19 0.863 2.848 -0.703
H20 0.341 -2.985 -4.629
H21 -3.741 -4.549 -6.391
H22 -7.713 1.165 -2.321
H23 -3.645 2.751 -0.560
H24 1.292 -2.624 1.002
H25 0.978 -2.280 6.226
H26 2.258 1.545 9.494
H27 4.132 5.251 6.432

Bonds of each atom but hydrogen, with their lengths:
O1: C2 2.264
C2: O1 2.264, N3 2.589, C12 2.929
N3: C2 2.589, C4 2.769, H18 1.903
C4: N3 2.769, C5 2.832, C12 2.961, H19 2.060
C5: C4 2.832, C6 2.634, C11 2.635
C6: C5 2.634, C7 2.625, H20 2.044
C7: C6 2.625, C8 2.614, H21 2.041
C8: C7 2.614, F9 2.538, C10 2.612
F9: C8 2.538
C10: C8 2.612, C11 2.627, H22 2.040
C11: C5 2.635, C10 2.627, H23 2.045
C12: C2 2.929, C4 2.961, C13 2.781, H24 2.055
C13: C12 2.781, C14 2.563, O17 2.579
C14: C13 2.563, C15 2.706, H25 2.033
C15: C14 2.706, C16 2.559, H26 2.031
C16: C15 2.559, O17 2.571, H27 2.029
O17: C13 2.579, C16 2.571

Double bond: O1=C2
Aromatic bonds: C5:C6, C5:C11, C6:C7, C7:C8, C8:C10, C10:C11, C13:C14, C13:O17, C14:C15, C15:C16, C16:O17

SMILES: O=C1N[C@@H](c2ccc(F)cc2)[C@@H]1c1ccco1

atom x y z
C1 -0.739 1.216 3.972
C2 -0.622 1.851 1.147
C3 -3.223 1.410 -0.045
C4 0.094 4.626 0.841
C5 1.297 0.128 -0.103
C6 0.845 -2.677 -0.215
C7 0.115 -3.512 -2.899
C8 -0.321 -6.238 -3.006
N9 -0.667 -8.396 -3.025
N10 3.280 1.161 -1.019
O11 4.917 -0.648 -2.091
H12 1.087 1.540 4.866
H13 -1.287 -0.741 4.304
H14 -2.132 2.423 4.890
H15 -3.204 1.876 -2.053
H16 -4.615 2.619 0.874
H17 -3.856 -0.539 0.171
H18 1.916 5.027 1.705
H19 -1.340 5.792 1.752
H20 0.209 5.155 -1.142
H21 2.565 -3.661 0.339
H22 -0.645 -3.214 1.095
H23 1.620 -3.027 -4.211
H24 -1.601 -2.557 -3.516
H25 6.307 0.384 -2.632

Bonds of each atom but hydrogen, with their lengths:
C1: C2 2.898, H12 2.059, H13 2.059, H14 2.059
C2: C1 2.898, C3 2.895, C4 2.882, C5 2.866
C3: C2 2.895, H15 2.061, H16 2.060, H17 2.061
C4: C2 2.882, H18 2.056, H19 2.061, H20 2.056
C5: C2 2.866, C6 2.843, N10 2.416
C6: C5 2.843, C7 2.904, H21 2.058, H22 2.055
C7: C6 2.904, C8 2.763, H23 2.055, H24 2.058
C8: C7 2.763, N9 2.186
N9: C8 2.186
N10: C5 2.416, O11 2.665
O11: N10 2.665, H25 1.814

Double bond: C5=N10
Triple bond: C8#N9

SMILES: CC(C)(C)/C(CCC#N)=N/O

atom x y z
C1 7.862 1.620 3.529
C2 6.539 -0.207 3.215
C3 4.925 -2.412 2.828
C4 2.480 -1.866 1.476
C5 1.739 0.395 0.659
C6 -0.677 0.927 -0.648
C7 -2.947 1.805 0.852
C8 -2.933 -0.755 -0.370
C9 -4.627 -1.342 -2.604
C10 -4.979 0.786 -4.330
C11 -5.258 2.558 -5.735
H12 9.036 3.222 3.810
H13 4.516 -3.268 4.663
H14 5.984 -3.832 1.767
H15 1.286 -3.504 1.168
H16 2.979 2.002 0.961
H17 -0.492 1.843 -2.470
H18 -4.117 3.252 0.011
H19 -2.754 1.878 2.881
H20 -2.726 -2.335 0.908
H21 -3.841 -2.925 -3.668
H22 -6.479 -1.942 -1.918
H23 -5.515 4.100 -6.989

Bonds of each atom but hydrogen, with their lengths:
C1: C2 2.277, H12 2.006
C2: C1 2.277, C3 2.760
C3: C2 2.760, C4 2.847, H13 2.066, H14 2.065
C4: C3 2.847, C5 2.516, H15 2.050
C5: C4 2.516, C6 2.798, H16 2.052
C6: C5 2.798, C7 2.859, C8 2.828, H17 2.048
C7: C6 2.859, C8 2.837, H18 2.042, H19 2.039
C8: C6 2.828, C7 2.837, C9 2.864, H20 2.043
C9: C8 2.864, C10 2.762, H21 2.063, H22 2.064
C10: C9 2.762, C11 2.279
C11: C10 2.279, H23 2.004

Double bond: C4=C5
Triple bonds: C1#C2, C10#C11

SMILES: C#CC/C=C/[C@@H]1C[C@H]1CC#C

atom x y z
O1 2.885 5.188 -6.705
C2 4.717 3.919 -6.230
O3 6.887 4.090 -7.565
C4 4.916 2.029 -4.200
C5 2.930 1.588 -2.680
C6 2.974 -0.244 -0.660
C7 1.023 -0.775 0.904
C8 -1.446 0.409 0.843
C9 -3.380 -0.165 2.381
C10 -3.355 -2.131 4.413
C11 -5.911 -3.328 4.786
O12 -7.873 -2.603 3.902
O13 -5.755 -5.357 6.320
H14 6.589 5.348 -8.851
H15 6.687 1.032 -3.997
H16 1.233 2.674 -3.028
H17 4.725 -1.273 -0.401
H18 1.341 -2.204 2.331
H19 -1.759 1.879 -0.541
H20 -5.141 0.850 2.170
H21 -2.837 -1.303 6.237
H22 -1.994 -3.633 4.064
H23 -7.455 -5.988 6.507

Bonds of each atom but hydrogen, with their lengths:
O1: C2 2.279
C2: O1 2.279, O3 2.554, C4 2.781
O3: C2 2.554, H14 1.824
C4: C2 2.781, C5 2.540, H15 2.042
C5: C4 2.540, C6 2.727, H16 2.045
C6: C5 2.727, C7 2.556, H17 2.047
C7: C6 2.556, C8 2.739, H18 2.044
C8: C7 2.739, C9 2.537, H19 2.043
C9: C8 2.537, C10 2.828, H20 2.043
C10: C9 2.828, C11 2.847, H21 2.069, H22 2.057
C11: C10 2.847, O12 2.271, O13 2.548
O12: C11 2.271
O13: C11 2.548, H23 1.823

Double bonds: O1=C2, C4=C5, C6=C7, C8=C9, C11=O12

SMILES: O=C(O)/C=C/C=C\C=C/CC(=O)O

atom x y z
F1 -5.644 -0.042 2.424
C2 -4.118 -0.541 0.497
C3 -1.652 -0.044 0.595
C4 -0.134 -0.667 -1.608
N5 2.241 -0.395 -1.962
C6 3.705 0.664 0.012
F7 3.600 -0.700 2.147
F8 2.984 3.023 0.595
F9 6.108 0.771 -0.681
H10 -5.095 -1.370 -1.096
H11 -0.836 0.787 2.267
H12 -1.160 -1.484 -3.189

Bonds of each atom but hydrogen, with their lengths:
F1: C2 2.508
C2: F1 2.508, C3 2.517, H10 2.044
C3: C2 2.517, C4 2.747, H11 2.038
C4: C3 2.747, N5 2.417, H12 2.054
N5: C4 2.417, C6 2.676
C6: N5 2.676, F7 2.536, F8 2.535, F9 2.503
F7: C6 2.536
F8: C6 2.535
F9: C6 2.503

Double bonds: C2=C3, C4=N5

SMILES: F/C=C/C=N\C(F)(F)F